## Heats of reaction (computed, isolated molecules, 298.15 K, ±0.6 to 1.3 kcal/mol)

| reaction | type | ΔH (kcal/mol) | Gibbs energy of reaction (kcal/mol) |
| --- | --- | --- | --- |
| COc1cc(Cl)c(Cc2ccc3nnn(CCO)c3c2)c(NN)n1 + O[N+](=O)[O-] -> COc1nc(NN)c(Cc2ccc3nnn(CCO)c3c2)c(Cl)c1[N+](=O)[O-] + O | nitration of the aromatic ring with nitric acid | -20.5 | -19.2 |
| COc1cc(Cl)c(Cc2ccc3nnn(CCO)c3c2)c(NN)n1 + ClCl -> COc1cc(Cl)c(Cc2ccc3nnn(CCO)c3c2Cl)c(NN)n1 + Cl | chlorination of the aromatic ring | -26.7 | -26.0 |
| COc1cc(Cl)c(Cc2ccc3nnn(CCO)c3c2)c(NN)n1 + ClCl -> COc1cc(Cl)c(Cc2cc3c(cc2Cl)nnn3CCO)c(NN)n1 + Cl | chlorination of the aromatic ring | -27.8 | -27.2 |
| COc1cc(Cl)c(Cc2ccc3nnn(CCO)c3c2)c(NN)n1 + C -> CCO + COc1cc(Cl)c(Cc2ccc3nnn(C)c3c2)c(NN)n1 | exchange of groups with methane | 5.6 | 2.3 |
| COc1cc(Cl)c(Cc2ccc3nnn(CCO)c3c2)c(NN)n1 -> C=Cn1nnc2ccc(Cc3c(Cl)cc(OC)nc3NN)cc21 + O | loss of water | 9.5 | -2.1 |
| COc1cc(Cl)c(Cc2ccc3nnn(CCO)c3c2)c(NN)n1 + ClCl -> COc1cc(Cl)c(Cc2ccc3nnn(C(Cl)CO)c3c2)c(NN)n1 + Cl | chlorination of a saturated carbon | -27.5 | -27.0 |
| COc1cc(Cl)c(Cc2ccc3nnn(CCO)c3c2)c(NN)n1 + ClCl -> COc1cc(Cl)c(C(Cl)c2ccc3nnn(CCO)c3c2)c(NN)n1 + Cl | chlorination of a saturated carbon | -26.9 | -26.2 |
| COc1cc(Cl)c(Cc2ccc3nnn(CCO)c3c2)c(NN)n1 -> COc1cc(Cl)c(Cc2ccc3nnn(CC=O)c3c2)c(NN)n1 + [H][H] | loss of hydrogen from the alcohol | 21.6 | 12.0 |
| COc1cc(Cl)ccc1C + O[N+](=O)[O-] -> COc1cc(Cl)cc([N+](=O)[O-])c1C + O | nitration of the aromatic ring with nitric acid | -26.1 | -24.7 |
| COc1cc(Cl)ccc1C + ClCl -> COc1cc(Cl)c(Cl)cc1C + Cl | chlorination of the aromatic ring | -27.1 | -26.6 |
| COc1cc(Cl)ccc1C + O[N+](=O)[O-] -> COc1c(C)ccc(Cl)c1[N+](=O)[O-] + O | nitration of the aromatic ring with nitric acid | -19.5 | -18.6 |
| COc1cc(Cl)ccc1C + ClCl -> COc1cc(Cl)ccc1CCl + Cl | chlorination of a saturated carbon | -26.7 | -26.2 |
| COc1cc(Cl)ccc1C + ClCl -> COc1cc(Cl)cc(Cl)c1C + Cl | chlorination of the aromatic ring | -28.3 | -28.3 |
| COc1cc(Cl)ccc1C + ClCl -> Cc1ccc(Cl)cc1OCCl + Cl | chlorination of a saturated carbon | -29.7 | -29.1 |
| COc1cc(F)c[nH]1 + ClCl -> Fc1c[nH]c(OCCl)c1 + Cl | chlorination of a saturated carbon | -29.2 | -28.6 |
| COc1cc(F)c[nH]1 + O[N+](=O)[O-] -> COc1[nH]cc(F)c1[N+](=O)[O-] + O | nitration of the aromatic ring with nitric acid | -23.4 | -22.3 |
| COc1cc(F)c[nH]1 + ClCl -> COc1[nH]cc(F)c1Cl + Cl | chlorination of the aromatic ring | -22.5 | -22.2 |
| COc1cc(F)c[nH]1 + ClCl -> COc1cc(F)c(Cl)[nH]1 + Cl | chlorination of the aromatic ring | -25.1 | -24.9 |
| COc1cc(F)c[nH]1 + O[N+](=O)[O-] -> COc1cc(F)c([N+](=O)[O-])[nH]1 + O | nitration of the aromatic ring with nitric acid | -29.4 | -27.8 |
| COc1cc(F)ncc1S(=O)(=O)NCCC(C)(C)C + C -> CCC(C)(C)C + CNS(=O)(=O)c1cnc(F)cc1OC | exchange of groups with methane | 4.9 | 1.2 |
| COc1cc(F)ncc1S(=O)(=O)NCCC(C)(C)C + O[N+](=O)[O-] -> COc1cc(F)nc([N+](=O)[O-])c1S(=O)(=O)NCCC(C)(C)C + O | nitration of the aromatic ring with nitric acid | -19.4 | -17.9 |
| COc1cc(F)ncc1S(=O)(=O)NCCC(C)(C)C + O[N+](=O)[O-] -> COc1c(S(=O)(=O)NCCC(C)(C)C)cnc(F)c1[N+](=O)[O-] + O | nitration of the aromatic ring with nitric acid | -16.1 | -15.0 |
| COc1cc(F)ncc1S(=O)(=O)NCCC(C)(C)C + ClCl -> COc1cc(F)nc(Cl)c1S(=O)(=O)NCCC(C)(C)C + Cl | chlorination of the aromatic ring | -21.5 | -20.8 |
| COc1cc(F)ncc1S(=O)(=O)NCCC(C)(C)C + ClCl -> COc1cc(F)ncc1S(=O)(=O)NC(Cl)CC(C)(C)C + Cl | chlorination of a saturated carbon | -31.0 | -29.8 |
| COc1cc(F)ncc1S(=O)(=O)NCCC(C)(C)C + ClCl -> COc1cc(F)ncc1S(=O)(=O)NCC(Cl)C(C)(C)C + Cl | chlorination of a saturated carbon | -32.9 | -31.7 |
| COc1cc(F)ncc1S(=O)(=O)NCCC(C)(C)C + ClCl -> COc1c(S(=O)(=O)NCCC(C)(C)C)cnc(F)c1Cl + Cl | chlorination of the aromatic ring | -22.6 | -22.2 |
| COc1cc(N(C)C)c2c(n1)C(NO)(S(N)(=O)=O)C2 + ClCl -> CN(C)c1cc(OCCl)nc2c1CC2(NO)S(N)(=O)=O + Cl | chlorination of a saturated carbon | -30.4 | -29.1 |
| COc1cc(N(C)C)c2c(n1)C(NO)(S(N)(=O)=O)C2 + ClCl -> COc1cc(N(C)C)c2c(n1)C(NO)(S(N)(=O)=O)C2Cl + Cl | chlorination of a saturated carbon | -24.1 | -23.5 |
| COc1cc(N(C)C)c2c(n1)C(NO)(S(N)(=O)=O)C2 + O[N+](=O)[O-] -> COc1nc2c(c(N(C)C)c1[N+](=O)[O-])CC2(NO)S(N)(=O)=O + O | nitration of the aromatic ring with nitric acid | -15.6 | -14.4 |
| COc1cc(N(C)C)c2c(n1)C(NO)(S(N)(=O)=O)C2 + ClCl -> COc1nc2c(c(N(C)C)c1Cl)CC2(NO)S(N)(=O)=O + Cl | chlorination of the aromatic ring | -21.3 | -20.3 |
| COc1cc(N(N)P(C)C)ccn1 + ClCl -> CP(C)N(N)c1ccnc(OCCl)c1 + Cl | chlorination of a saturated carbon | -28.3 | -27.8 |
| COc1cc(N(N)P(C)C)ccn1 + O[N+](=O)[O-] -> COc1cc(N(N)P(C)C)c([N+](=O)[O-])cn1 + O | nitration of the aromatic ring with nitric acid | -24.0 | -22.3 |
| COc1cc(N(N)P(C)C)ccn1 + ClCl -> COc1nccc(N(N)P(C)C)c1Cl + Cl | chlorination of the aromatic ring | -22.8 | -22.3 |
| COc1cc(N(N)P(C)C)ccn1 + ClCl -> COc1cc(N(N)P(C)CCl)ccn1 + Cl | chlorination of a saturated carbon | -26.2 | -25.3 |
| COc1cc(N(N)P(C)C)ccn1 + O[N+](=O)[O-] -> COc1cc(N(N)P(C)C)cc([N+](=O)[O-])n1 + O | nitration of the aromatic ring with nitric acid | -30.2 | -28.6 |
| COc1cc(N(N)P(C)C)ccn1 + ClCl -> COc1cc(N(N)P(C)C)c(Cl)cn1 + Cl | chlorination of the aromatic ring | -23.8 | -23.4 |
| COc1cc(NC(C)=O)c(C=O)cc1C(=O)O + ClCl -> CC(=O)Nc1cc(OCCl)c(C(=O)O)cc1C=O + Cl | chlorination of a saturated carbon | -25.9 | -25.4 |
| COc1cc(NC(C)=O)c(C=O)cc1C(=O)O + O[N+](=O)[O-] -> COc1cc(NC(C)=O)c(C=O)c([N+](=O)[O-])c1C(=O)O + O | nitration of the aromatic ring with nitric acid | -17.1 | -15.9 |
| COc1cc(NC(C)=O)c(C=O)cc1C(=O)O + [H][H] -> COc1cc(NC(C)=O)c(CO)cc1C(=O)O | hydrogenation of the C=O bond | -11.5 | -3.2 |
| COc1cc(NC(C)=O)c(C=O)cc1C(=O)O + ClCl -> COc1cc(NC(C)=O)c(C=O)c(Cl)c1C(=O)O + Cl | chlorination of the aromatic ring | -20.9 | -20.9 |
| COc1cc(NC(C)=O)c(C=O)cc1C(=O)O + O -> CC(=O)O + COc1cc(N)c(C=O)cc1C(=O)O | hydrolysis of the C(=O)-N bond | 1.8 | -0.4 |
| COc1cc(NC(C)=O)c(C=O)cc1C(=O)O -> COc1ccc(C=O)c(NC(C)=O)c1 + O=C=O | loss of carbon dioxide | -6.3 | -17.4 |
| COc1cc(NC(C)=O)c(C=O)cc1C(=O)O + O[N+](=O)[O-] -> COc1c(C(=O)O)cc(C=O)c(NC(C)=O)c1[N+](=O)[O-] + O | nitration of the aromatic ring with nitric acid | -12.4 | -10.7 |
| COc1cc(NO)cc(C(O)c2cccc(C)c2)n1 + ClCl -> COc1cc(NO)cc(C(O)c2cc(C)cc(Cl)c2)n1 + Cl | chlorination of the aromatic ring | -29.8 | -29.0 |
| COc1cc(NO)cc(C(O)c2cccc(C)c2)n1 + ClCl -> Cc1cccc(C(O)c2cc(NO)cc(OCCl)n2)c1 + Cl | chlorination of a saturated carbon | -29.4 | -28.6 |
| COc1cc(NO)cc(C(O)c2cccc(C)c2)n1 + O[N+](=O)[O-] -> COc1cc(NO)cc(C(O)c2cc(C)cc([N+](=O)[O-])c2)n1 + O | nitration of the aromatic ring with nitric acid | -30.6 | -28.8 |
| COc1cc(NO)cc(C(O)c2cccc(C)c2)n1 -> COc1cc(NO)cc(C(=O)c2cccc(C)c2)n1 + [H][H] | loss of hydrogen from the alcohol | 15.0 | 6.1 |
| COc1cc(NO)cc(C(O)c2cccc(C)c2)n1 + ClCl -> COc1cc(NO)cc(C(O)c2cccc(CCl)c2)n1 + Cl | chlorination of a saturated carbon | -27.2 | -25.9 |
| COc1cc(NO)cc(C(O)c2cccc(C)c2)n1 + O[N+](=O)[O-] -> COc1nc(C(O)c2cccc(C)c2)cc(NO)c1[N+](=O)[O-] + O | nitration of the aromatic ring with nitric acid | -24.2 | -22.5 |
| COc1cc(NO)cc(C(O)c2cccc(C)c2)n1 + ClCl -> COc1cc(NO)cc(C(O)c2cccc(C)c2Cl)n1 + Cl | chlorination of the aromatic ring | -29.8 | -28.3 |
| COc1cc(NO)cc(C(O)c2cccc(C)c2)n1 + C -> COc1cc(NO)cc(CO)n1 + Cc1cccc(C)c1 | exchange of groups with methane | 6.3 | 2.0 |